**Computed heats of reaction (isolated molecules, 298.15 K, machine-learned potential, ±0.8 kcal/mol)**

reaction	reaction enthalpy (kcal/mol)	Gibbs energy of reaction (kcal/mol)
c1coc(C2COOO2)c1 + O[N+](=O)[O-] = O=[N+]([O-])c1ccc(C2COOO2)o1 + O	-25.1	-23.5
c1coc(C2COOO2)c1 + ClCl = ClC1OOOC1c1ccco1 + Cl	-30.5	-29.7
CC(CS)OC(=O)CB(O)O + C = CC(CS)OC=O + CCB(O)O	15.1	12.0
CC(CS)OC(=O)CB(O)O + ClCl = O=C(CB(O)O)OC(CS)CCl + Cl	-25.8	-25.3
CC(=O)Oc1ccc(-c2ccccc2)cn1 + C = CC + O=COc1ccc(-c2ccccc2)cn1	9.7	9.2
CC(=O)Oc1ccc(-c2ccccc2)cn1 + O[N+](=O)[O-] = CC(=O)Oc1ccc(-c2ccccc2[N+](=O)[O-])cn1 + O	-25.7	-24.2
C=CC(OC(=O)C[Si](C)(C)C)OC(F)(F)F + ClCl = C=CC(Cl)(OC(=O)C[Si](C)(C)C)OC(F)(F)F + Cl	-21.3	-19.7
C=CC(OC(=O)C[Si](C)(C)C)OC(F)(F)F + BrBr = C[Si](C)(C)CC(=O)OC(OC(F)(F)F)C(Br)CBr	-27.5	-15.2